## Enthalpies of homolysis (calculated, gas phase, 298.15 K, from a machine-learned potential, ±2 kJ/mol)

### NCNC(N)=O

| bond | radicals formed | enthalpy of homolysis (kJ/mol) |
| --- | --- | --- |
| C-N | [NH2] + [CH2]NC(N)=O | 350 |
| C-N | [CH2]N + [NH]C(N)=O | 370 |
| C-H | N[CH]NC(N)=O + [H] | 390 |
| C-N | [NH]CN + N[C]=O | 397 |
| C-N | NCN[C]=O + [NH2] | 406 |
| N-H | [NH]CNC(N)=O + [H] | 428 |
| N-H | NC[N]C(N)=O + [H] | 435 |
| N-H | [NH]C(=O)NCN + [H] | 451 |

### NNC(=O)NCF

| bond | radicals formed | enthalpy of homolysis (kJ/mol) |
| --- | --- | --- |
| N-N | [NH2] + [NH]C(=O)NCF | 310 |
| C-N | [NH]N + O=[C]NCF | 335 |
| N-H | N[N]C(=O)NCF + [H] | 337 |
| N-H | [NH]NC(=O)NCF + [H] | 346 |
| C-N | NN[C]=O + [NH]CF | 398 |
| C-N | [NH]C(=O)NN + [CH2]F | 410 |
| C-H | NNC(=O)N[CH]F + [H] | 415 |
| N-H | NNC(=O)[N]CF + [H] | 442 |
| C-F | [CH2]NC(=O)NN + [F] | 462 |

### NNC(=O)NOc1ccccc1

| bond | radicals formed | enthalpy of homolysis (kJ/mol) |
| --- | --- | --- |
| N-O | [NH]C(=O)NN + [O]c1ccccc1 | 160 |
| C-O | NNC(=O)N[O] + [c]1ccccc1 | 298 |
| C-N | NN[C]=O + [NH]Oc1ccccc1 | 320 |
| N-N | [NH2] + [NH]C(=O)NOc1ccccc1 | 321 |
| C-N | [NH]N + O=[C]NOc1ccccc1 | 338 |
| N-H | N[N]C(=O)NOc1ccccc1 + [H] | 344 |
| N-H | [NH]NC(=O)NOc1ccccc1 + [H] | 354 |
| N-H | NNC(=O)[N]Oc1ccccc1 + [H] | 365 |
| C-H | NNC(=O)NOc1c[c]ccc1 + [H] | 472 |
| C-H | NNC(=O)NOc1cc[c]cc1 + [H] | 476 |
| C-H | NNC(=O)NOc1[c]cccc1 + [H] | 480 |

### Nc1ccc(NC(=O)NCc2ccccc2)cc1

| bond | radicals formed | enthalpy of homolysis (kJ/mol) |
| --- | --- | --- |
| C-N | [NH]C(=O)Nc1ccc(N)cc1 + [CH2]c1ccccc1 | 317 |
| C-N | [NH]c1ccc(N)cc1 + O=[C]NCc1ccccc1 | 323 |
| C-H | Nc1ccc(NC(=O)N[CH]c2ccccc2)cc1 + [H] | 345 |
| N-H | Nc1ccc([N]C(=O)NCc2ccccc2)cc1 + [H] | 359 |
| N-H | [NH]c1ccc(NC(=O)NCc2ccccc2)cc1 + [H] | 367 |
| C-N | Nc1ccc(N[C]=O)cc1 + [NH]Cc1ccccc1 | 392 |
| C-C | [CH2]NC(=O)Nc1ccc(N)cc1 + [c]1ccccc1 | 400 |
| N-H | Nc1ccc(NC(=O)[N]Cc2ccccc2)cc1 + [H] | 416 |
| C-N | [NH2] + O=C(NCc1ccccc1)Nc1cc[c]cc1 | 433 |
| C-N | Nc1cc[c]cc1 + [NH]C(=O)NCc1ccccc1 | 437 |
| C-H | Nc1ccc(NC(=O)NCc2[c]cccc2)cc1 + [H] | 470 |
| C-H | Nc1ccc(NC(=O)NCc2c[c]ccc2)cc1 + [H] | 471 |
| C-H | Nc1c[c]c(NC(=O)NCc2ccccc2)cc1 + [H] | 472 |
| C-H | Nc1ccc(NC(=O)NCc2cc[c]cc2)cc1 + [H] | 472 |
| C-H | Nc1[c]cc(NC(=O)NCc2ccccc2)cc1 + [H] | 473 |

### Nc1ccc(NC(=O)NOc2ccccc2)cc1

| bond | radicals formed | enthalpy of homolysis (kJ/mol) |
| --- | --- | --- |
| N-O | [NH]C(=O)Nc1ccc(N)cc1 + [O]c1ccccc1 | 154 |
| C-O | Nc1ccc(NC(=O)N[O])cc1 + [c]1ccccc1 | 293 |
| C-N | Nc1ccc(N[C]=O)cc1 + [NH]Oc1ccccc1 | 321 |
| C-N | [NH]c1ccc(N)cc1 + O=[C]NOc1ccccc1 | 342 |
| N-H | Nc1ccc(NC(=O)[N]Oc2ccccc2)cc1 + [H] | 361 |
| N-H | [NH]c1ccc(NC(=O)NOc2ccccc2)cc1 + [H] | 370 |
| N-H | Nc1ccc([N]C(=O)NOc2ccccc2)cc1 + [H] | 380 |
| C-N | [NH2] + O=C(NOc1ccccc1)Nc1cc[c]cc1 | 435 |
| C-N | Nc1cc[c]cc1 + [NH]C(=O)NOc1ccccc1 | 466 |
| C-H | Nc1ccc(NC(=O)NOc2c[c]ccc2)cc1 + [H] | 472 |
| C-H | Nc1c[c]c(NC(=O)NOc2ccccc2)cc1 + [H] | 473 |
| C-H | Nc1[c]cc(NC(=O)NOc2ccccc2)cc1 + [H] | 473 |
| C-H | Nc1ccc(NC(=O)NOc2cc[c]cc2)cc1 + [H] | 476 |
| C-H | Nc1ccc(NC(=O)NOc2[c]cccc2)cc1 + [H] | 480 |

### Nc1ccc(NC(=O)N[N+](=O)[O-])cc1

| bond | radicals formed | enthalpy of homolysis (kJ/mol) |
| --- | --- | --- |
| N-N | [NH]C(=O)Nc1ccc(N)cc1 + O=[N+][O-] | 199 |
| C-N | [NH]c1ccc(N)cc1 + O=[C]N[N+](=O)[O-] | 353 |
| N-H | [NH]c1ccc(NC(=O)N[N+](=O)[O-])cc1 + [H] | 375 |
| C-N | Nc1ccc(N[C]=O)cc1 + [NH][N+](=O)[O-] | 389 |
| N-H | Nc1ccc([N]C(=O)N[N+](=O)[O-])cc1 + [H] | 389 |
| N-H | Nc1ccc(NC(=O)[N][N+](=O)[O-])cc1 + [H] | 422 |
| C-N | [NH2] + O=C(Nc1cc[c]cc1)N[N+](=O)[O-] | 437 |
| C-H | Nc1c[c]c(NC(=O)N[N+](=O)[O-])cc1 + [H] | 475 |
| C-H | Nc1[c]cc(NC(=O)N[N+](=O)[O-])cc1 + [H] | 476 |
| C-N | Nc1cc[c]cc1 + [NH]C(=O)N[N+](=O)[O-] | 477 |